# Computed reaction energies (gas phase, 298.15 K, ±0.03 eV)

| reaction | type | reaction enthalpy (eV) |
| --- | --- | --- |
| O=C(O)CC(=O)NCc1ccccc1 → CC(=O)NCc1ccccc1 + carbon dioxide (O=C=O) | loss of carbon dioxide | -0.307 |
| O=C(O)CC(=O)NCc1ccccc1 + water (O) → aminomethylbenzene (NCc1ccccc1) + malonic acid (O=C(O)CC(=O)O) | hydrolysis of the C(=O)-N bond | 0.418 |
| CCC(F)c1ccco1 + nitric acid (O[N+](=O)[O-]) → CCC(F)c1occc1[N+](=O)[O-] + water (O) | nitration of the aromatic ring with nitric acid | -1.144 |
| CCC(F)c1ccco1 + chlorine (ClCl) → CCC(F)c1occc1Cl + hydrogen chloride (Cl) | chlorination of the aromatic ring | -1.143 |
| CCC=C(O)Cc1ccc(C(F)(F)F)cc1 + water (O) → CCCC(O)(O)Cc1ccc(C(F)(F)F)cc1 | addition of water to the C=C bond | -0.730 |
| CCC=C(O)Cc1ccc(C(F)(F)F)cc1 + hydrogen bromide (Br) → CCC(Br)C(O)Cc1ccc(C(F)(F)F)cc1 | addition of hydrogen bromide to the C=C bond | -0.628 |